# Bond dissociation enthalpies of O=CN1CCOC(O)C1, calculated (isolated molecules, 298.15 K, ±0.02 eV)

bond	radicals formed	bond dissociation enthalpy (eV)
O-H	[O]C1CN(C=O)CCO1 + [H] (hydrogen atom)	4.637
C-O	O=CN1C[CH]OCC1 + [OH] (hydroxyl radical)	4.349
C-H	O=CN1C[CH]OC(O)C1 + [H] (hydrogen atom)	4.265
C-H	O=CN1[CH]COC(O)C1 + [H] (hydrogen atom)	4.140
C-H	O=CN1CCO[C](O)C1 + [H] (hydrogen atom)	4.129
C-H	O=[C]N1CCOC(O)C1 + [H] (hydrogen atom)	4.121
C-N	[CH]=O (formyl radical) + OC1C[N]CCO1	4.109
C-H	O=CN1[CH]C(O)OCC1 + [H] (hydrogen atom)	4.094